## Geometry, calculated (gas phase, Å, at the energy minimum)

35
C11H19N5
H 1.554 0.957 -1.485
C -1.967 -1.491 1.090
H 1.925 2.476 -0.701
H -1.213 0.249 2.102
H -2.342 0.673 0.817
H 0.625 -1.770 -0.549
N -3.025 2.294 -2.287
C 2.900 -0.698 0.346
H -0.211 2.142 0.109
H 0.709 1.396 1.392
C 0.455 1.309 0.333
N -0.812 -0.056 -1.259
H 2.881 -1.187 -0.633
H 3.827 -1.015 0.828
C -0.357 0.029 0.141
C -0.615 -2.196 1.189
H -3.501 3.178 -2.285
C 1.721 -1.214 1.169
H -2.470 -1.734 0.152
H 1.957 -2.226 1.509
C 0.395 -1.311 0.418
N -2.487 0.365 -2.887
H 1.595 -0.615 2.077
H -0.313 -2.235 2.239
C 2.953 0.812 0.156
H 3.840 1.056 -0.434
C -1.773 0.752 -1.792
N -2.094 1.976 -1.383
C -1.557 -0.025 1.102
H -2.642 -1.756 1.901
N -3.272 1.369 -3.181
H 3.092 1.287 1.132
H -0.628 -3.221 0.821
H -0.875 -0.987 -1.637
C 1.725 1.420 -0.510
SMILES: C1CC[C@H]2CCC[C@@]2(Nc2nn[nH]n2)CC1

14
C6H7Cl
H -0.368 1.375 1.096
C 0.610 -0.085 -0.108
C -1.854 0.128 0.317
H 1.383 -2.009 -0.437
H -0.648 1.557 -0.615
C 1.911 0.647 -0.244
C -0.571 0.811 0.181
H 1.859 1.382 -1.050
H -0.440 -1.912 -0.127
H 2.729 -0.037 -0.454
Cl -4.353 -1.205 0.574
C -2.911 -0.438 0.426
H 2.144 1.194 0.671
C 0.509 -1.407 -0.230
SMILES: C=C(C)CC#CCl

14
C5H6N2S
C -0.287 -0.586 -0.012
H 2.719 0.640 -3.455
C -1.747 -0.798 1.931
H -0.569 -1.591 -0.332
N 0.538 0.152 -0.667
C -0.877 -0.074 1.205
H -0.590 0.923 1.510
N -2.824 0.091 4.105
C 2.226 0.916 -2.525
S 1.197 -0.478 -2.076
H 1.615 1.799 -2.684
C -2.335 -0.298 3.129
H 2.971 1.098 -1.757
H -2.038 -1.794 1.626
SMILES: CS/N=C/C=C/C#N

14
C5H6N2S
H 1.321 0.525 1.588
H 2.982 -1.220 1.944
H -1.833 2.858 -1.133
C 0.275 -0.429 -0.036
C 2.233 -1.323 1.174
H -3.363 2.127 -1.664
S -1.750 0.471 -1.293
H 0.230 -1.308 -0.680
N -0.549 0.556 -0.126
N 2.314 -3.493 -0.232
C 2.276 -2.520 0.397
H -2.912 2.073 0.054
C 1.311 -0.363 0.971
C -2.534 2.046 -0.964
SMILES: CS/N=C/C=C\C#N

14
C5H6N2S
H -1.479 0.416 3.282
C -0.427 0.149 3.305
C 0.810 0.308 -2.574
C 0.008 -0.530 -3.409
H -0.995 -1.057 -1.094
C 0.645 0.371 -1.240
S 0.359 0.596 1.760
N -0.636 -1.206 -4.095
H 1.292 1.030 -0.675
H -0.306 -0.913 3.492
C -0.353 -0.398 -0.517
H 0.080 0.719 4.081
H 1.567 0.897 -3.070
N -0.564 -0.382 0.753
SMILES: CS/N=C\C=C/C#N

14
C5H6N2S
H 2.564 1.635 2.111
H -1.707 -2.626 -0.735
H -0.374 0.044 -1.469
C -1.786 -1.828 -2.722
H -0.613 -1.610 1.173
C 1.777 2.276 1.727
N 0.393 0.131 1.177
C -0.676 -0.780 -0.835
N -2.113 -1.870 -3.833
H 1.061 2.513 2.508
C -0.292 -0.769 0.565
C -1.395 -1.793 -1.351
S 0.951 1.483 0.350
H 2.209 3.195 1.335
SMILES: CS/N=C\C=C\C#N